# Heats of reaction (calculated, isolated molecules, 298.15 K, from a machine-learned potential, ±3 kJ/mol)

reaction,type,ΔH (kJ/mol)
O=[N+]([O-])c1ccc(CNCC(F)(F)F)cc1 + O -> FC(F)(F)CNCc1ccccc1 + O[N+](=O)[O-],reverse of the nitration of the aromatic ring with nitric acid,127.6
FC(F)(F)CNCc1ccc(Cl)cc1 + Cl -> FC(F)(F)CNCc1ccccc1 + ClCl,reverse of the chlorination of the aromatic ring,123.1
CC(F)(F)F + CNCc1ccccc1 -> FC(F)(F)CNCc1ccccc1 + C,reverse of the exchange of groups with methane,-8.9
FC(F)(F)CNCc1ccccc1Cl + Cl -> FC(F)(F)CNCc1ccccc1 + ClCl,reverse of the chlorination of the aromatic ring,123.6